# Enthalpies of isomers of C4H7NO4S, calculated (isolated molecules, 298.15 K, ±0.8 kJ/mol)

isomer: ΔH relative to the lowest isomer listed (kJ/mol)
C[S@](=O)[C@@H](CC(=O)O)N=O: 0
C[S@](=O)[C@H](CC(=O)O)N=O: 0